Geometry, calculated (isolated molecules, Å, at the energy minimum):

**O=C(CB(O)O)O/N=C/c1ccc(Cl)cc1, C9H9BClNO4**

Rotational constants (GHz): 2.235, 0.121, 0.116

25
O=C(CB(O)O)O/N=C/c1ccc(Cl)cc1
H 1.488 0.669 1.958
N 0.070 0.198 -0.100
B -3.684 2.203 -2.417
O -1.421 2.285 -0.530
H 3.108 0.071 3.746
C 1.616 -1.242 0.990
H 1.955 -3.230 0.252
O -4.659 1.955 -3.332
H -2.512 0.357 -2.899
C 3.420 -1.909 2.987
C -2.337 1.376 -2.560
H -5.423 2.521 -3.193
C 2.845 -0.640 2.978
C -1.487 1.388 -1.327
C 2.206 -2.505 1.016
H -3.093 3.194 -0.886
H 3.567 -3.825 2.040
C 0.665 -0.932 -0.076
H 0.476 -1.680 -0.842
O -3.872 3.138 -1.457
H -1.746 1.858 -3.346
C 3.109 -2.848 2.014
Cl 4.542 -2.320 4.236
C 1.944 -0.310 1.980
O -0.778 0.229 -1.233

**Cc1ccc(/N=C\C=C/S(C)(=O)=O)cc1, C11H13NO2S**

Rotational constants (GHz): 1.603, 0.201, 0.192

28
Cc1ccc(/N=C\C=C/S(C)(=O)=O)cc1
C -0.687 0.557 3.341
H 2.190 1.099 -1.437
S 1.091 0.044 -4.015
H -0.734 -2.664 2.333
N 1.624 0.808 0.480
H 0.474 2.120 2.425
H -0.464 1.355 -5.208
C -0.065 -0.013 -2.688
O 0.830 -1.103 -4.830
H 0.805 -1.745 0.636
C -1.038 -0.796 3.336
C 0.188 1.078 2.401
C -1.951 -1.354 4.390
C 0.373 -1.096 1.386
H -2.813 -0.707 4.546
H -2.314 -2.342 4.111
C 0.174 0.231 -1.392
C -0.488 -1.611 2.351
C 0.574 1.476 -4.911
H -1.096 1.209 4.103
H -1.433 -1.447 5.345
H 0.713 2.355 -4.289
O 2.410 0.290 -3.513
C 1.415 0.727 -0.781
H 1.215 1.522 -5.789
H -0.656 0.084 -0.711
H -1.044 -0.335 -3.020
C 0.707 0.257 1.398

**COCN(C)/C=C/Cl, C5H10ClNO**

Rotational constants (GHz): 3.081, 0.801, 0.702

18
COCN(C)/C=C/Cl
H 2.319 1.140 -0.109
H 1.602 -0.078 -1.180
H -0.743 -1.546 -0.674
O -1.392 0.295 -1.400
C 1.422 0.871 -0.666
N 0.293 0.798 0.232
H 2.372 -0.825 1.091
H -2.392 -1.078 -0.208
H -2.043 -1.553 -1.884
C -0.990 1.112 -0.325
H -1.726 1.067 0.484
C -1.650 -1.041 -1.011
H -0.540 -0.169 1.877
H -0.960 2.117 -0.740
C 0.361 -0.095 1.282
C 1.435 -0.820 1.620
H 1.228 1.636 -1.414
Cl 1.404 -1.831 3.025